# Conformers (computed, isolated molecules, atoms numbered as in the SMILES, hydrogens last, ±0.1 kcal/mol)

## CO/C=N\C(=O)C[C@@H]1CO1

| conformer | shape | relative energy (kcal/mol) |
| --- | --- | --- |
| 1 | C1-O2-C3-N4 -2°; C3-N4-C5-O6 -70°; N4-C5-C7-C8 -148°; C5-C7-C8-C9 148° | 0.00 |
| 2 | C1-O2-C3-N4 1°; C3-N4-C5-O6 67°; N4-C5-C7-C8 179°; C5-C7-C8-C9 -94° | 1.78 |
| 3 | C1-O2-C3-N4 163°; C3-N4-C5-O6 108°; N4-C5-C7-C8 -15°; C5-C7-C8-C9 151° | 1.83 |
| 4 | C1-O2-C3-N4 -2°; C3-N4-C5-O6 -65°; N4-C5-C7-C8 -177°; C5-C7-C8-C9 -95° | 1.89 |
| 5 | C1-O2-C3-N4 -177°; C3-N4-C5-O6 91°; N4-C5-C7-C8 179°; C5-C7-C8-C9 -92° | 2.24 |

## CO/C=N\C(=O)CCC(C)=O

| conformer | shape | relative energy (kcal/mol) |
| --- | --- | --- |
| 1 | C1-O2-C3-N4 1°; C3-N4-C5-O6 67°; N4-C5-C7-C8 180°; C5-C7-C8-C9 -65°; C7-C8-C9-C10 156° | 0.00 |
| 2 | C1-O2-C3-N4 -179°; C3-N4-C5-O6 -92°; N4-C5-C7-C8 179°; C5-C7-C8-C9 67°; C7-C8-C9-C10 -142° | 2.84 |
| 3 | C1-O2-C3-N4 -177°; C3-N4-C5-O6 92°; N4-C5-C7-C8 -179°; C5-C7-C8-C9 68°; C7-C8-C9-C10 -146° | 3.30 |
| 4 | C1-O2-C3-N4 178°; C3-N4-C5-O6 -93°; N4-C5-C7-C8 173°; C5-C7-C8-C9 172°; C7-C8-C9-C10 175° | 3.91 |
| 5 | C1-O2-C3-N4 -177°; C3-N4-C5-O6 92°; N4-C5-C7-C8 -178°; C5-C7-C8-C9 179°; C7-C8-C9-C10 -179° | 3.92 |

## CO/C=N/C(=O)CN

| conformer | shape | relative energy (kcal/mol) |
| --- | --- | --- |
| 1 | C1-O2-C3-N4 0°; C3-N4-C5-O6 1°; N4-C5-C7-N8 180°; C5-C7-N8-H15 -57° | 0.00 |
| 2 | C1-O2-C3-N4 3°; C3-N4-C5-O6 33°; N4-C5-C7-N8 169°; C5-C7-N8-H15 27° | 0.50 |
| 3 | C1-O2-C3-N4 -3°; C3-N4-C5-O6 -33°; N4-C5-C7-N8 -42°; C5-C7-N8-H15 -63° | 1.37 |
| 4 | C1-O2-C3-N4 -180°; C3-N4-C5-O6 0°; N4-C5-C7-N8 -180°; C5-C7-N8-H15 -58° | 5.15 |

## CO/C=N\C(=O)CN

| conformer | shape | relative energy (kcal/mol) |
| --- | --- | --- |
| 1 | C1-O2-C3-N4 0°; C3-N4-C5-O6 -70°; N4-C5-C7-N8 178°; C5-C7-N8-H15 58° | 0.00 |
| 2 | C1-O2-C3-N4 -4°; C3-N4-C5-O6 -77°; N4-C5-C7-N8 -39°; C5-C7-N8-H15 67° | 0.08 |
| 3 | C1-O2-C3-N4 0°; C3-N4-C5-O6 75°; N4-C5-C7-N8 159°; C5-C7-N8-H15 40° | 0.12 |
| 4 | C1-O2-C3-N4 -177°; C3-N4-C5-O6 94°; N4-C5-C7-N8 -177°; C5-C7-N8-H15 59° | 0.40 |
| 5 | C1-O2-C3-N4 0°; C3-N4-C5-O6 65°; N4-C5-C7-N8 25°; C5-C7-N8-H15 -55° | 1.41 |

## CO/C=N/C(=O)COC(C)=O

| conformer | shape | relative energy (kcal/mol) |
| --- | --- | --- |
| 1 | C1-O2-C3-N4 -2°; C3-N4-C5-O6 -36°; N4-C5-C7-O8 -178°; C5-C7-O8-C9 72°; C7-O8-C9-C10 -174° | 0.00 |
| 2 | C1-O2-C3-N4 -3°; C3-N4-C5-O6 -50°; N4-C5-C7-O8 -24°; C5-C7-O8-C9 -63°; C7-O8-C9-C10 179° | 0.90 |
| 3 | C1-O2-C3-N4 0°; C3-N4-C5-O6 0°; N4-C5-C7-O8 -180°; C5-C7-O8-C9 -179°; C7-O8-C9-C10 -180° | 2.60 |

## CO/C=N/C(=O)COc1ccccc1

| conformer | shape | relative energy (kcal/mol) |
| --- | --- | --- |
| 1 | C1-O2-C3-N4 1°; C3-N4-C5-O6 49°; N4-C5-C7-O8 33°; C5-C7-O8-C9 66°; C7-O8-C9-C10 -176° | 0.00 |
| 2 | C1-O2-C3-N4 1°; C3-N4-C5-O6 49°; N4-C5-C7-O8 32°; C5-C7-O8-C9 65°; C7-O8-C9-C10 6° | 0.00 |
| 3 | C1-O2-C3-N4 -2°; C3-N4-C5-O6 -29°; N4-C5-C7-O8 -180°; C5-C7-O8-C9 -78°; C7-O8-C9-C10 -176° | 0.85 |
| 4 | C1-O2-C3-N4 0°; C3-N4-C5-O6 -1°; N4-C5-C7-O8 -180°; C5-C7-O8-C9 -180°; C7-O8-C9-C10 0° | 1.68 |